# Geometry and vibrations (computed, gas phase, Å, at the energy minimum)

## CCOc1cccc(C(=O)Nc2cccc(C(C)=O)c2)n1, C16H16N2O3

37
CCOc1cccc(C(=O)Nc2cccc(C(C)=O)c2)n1 C16H16N2O3
C 4.2343 4.0120 0.9693
H 2.8801 -2.1045 0.9117
C -1.6278 -3.7994 -0.3558
H 4.5403 3.8104 1.9956
C 4.0828 -0.3352 1.1701
C 4.1332 1.0519 1.1072
H 0.9543 1.6483 0.1264
H -4.1733 2.7255 -1.1015
H 5.0492 1.5687 1.3531
H -4.8105 -3.0001 -1.2294
C -3.2070 -1.6277 -0.8192
H 5.0496 3.7020 0.3163
H -0.2175 -0.3243 -0.0682
N 0.5606 -0.9245 0.1657
H 4.9612 -0.8914 1.4647
H -5.3744 1.5785 -0.4974
C -2.9653 -3.9971 -0.7149
C 2.9944 1.7629 0.7276
C 0.2570 -2.2483 0.1250
C 1.8253 1.0758 0.4184
H -0.9481 -4.6126 -0.1565
C 2.9736 3.2551 0.6380
N -1.9487 -1.4208 -0.4865
C -4.5544 1.7106 -1.1999
C 2.9189 -1.0294 0.8629
H -4.9375 1.5803 -2.2097
O -4.0196 -0.5853 -1.0509
O 1.9619 3.8412 0.3071
C -3.4513 0.7235 -0.9174
H 4.0470 5.0732 0.8449
H -3.3648 -4.9969 -0.8057
H -3.0529 0.8386 0.0906
C -3.7723 -2.9072 -0.9506
O 1.0242 -3.1646 0.3632
H -2.6243 0.8264 -1.6203
C -1.1762 -2.5014 -0.2579
C 1.7781 -0.3141 0.4840

Vibrational wavenumbers, cm⁻¹: 18, 35, 43, 51, 64, 86, 108, 111, 151, 165, 172, 182, 217, 227, 261, 266, 277, 325, 339, 400, 421, 427, 446, 480, 508, 518, 577, 592, 600, 638, 640, 682, 692, 708, 730, 740, 778, 807, 826, 839, 860, 892, 916, 923, 923, 934, 984, 1006, 1006, 1011, 1012, 1018, 1047, 1080, 1092, 1099, 1121, 1142, 1159, 1169, 1189, 1189, 1247, 1266, 1303, 1304, 1309, 1335, 1352, 1375, 1393, 1399, 1429, 1454, 1464, 1478, 1487, 1495, 1496, 1508, 1526, 1531, 1585, 1624, 1636, 1653, 1655, 1742, 1749, 3048, 3050, 3054, 3094, 3120, 3135, 3141, 3167, 3184, 3192, 3198, 3211, 3224, 3234, 3250, 3558
Zero-point energy: 8.032 eV
Entropy at 298.15 K (vibrations below 60 cm^-1 counted as 60): 600.8 J/(mol K)
Rotational constants (GHz): 0.469, 0.157, 0.118

## CCOc1cccc(C(=O)Nc2ccccc2C(=O)O)c1, C16H15NO4

36
CCOc1cccc(C(=O)Nc2ccccc2C(=O)O)c1 C16H15NO4
H 4.4022 -2.4953 -1.0257
H -3.5373 -0.9318 4.3356
H -4.7383 1.8057 0.8008
C -3.3337 2.6169 -0.6203
H -4.0349 3.3321 -1.0261
O 0.6634 2.5261 -1.8514
C -2.8354 0.8444 0.9304
C 3.0343 0.9636 -2.0627
H 1.9533 -3.7945 0.6349
H 4.9280 1.2646 -2.9847
C 2.7298 -1.1662 -0.9450
H -4.0068 -2.1569 3.1521
O 2.5742 -3.2640 0.1203
C -3.7363 1.7695 0.3980
O -3.3107 0.0600 1.9313
O 0.7951 -1.9397 0.2543
H 0.4428 -0.2987 -0.4488
C -2.0374 2.5549 -1.1238
C -2.4086 -0.8745 2.5119
C -3.1631 -1.6216 3.5822
H -2.0357 -1.5559 1.7429
C 4.3173 0.5781 -2.4150
N 0.9237 0.4369 -0.9467
H -0.8424 0.0681 0.8647
C 1.9307 -2.1161 -0.1512
C 4.0293 -1.5273 -1.3210
H -1.5543 -0.3401 2.9365
C 4.8253 -0.6666 -2.0524
C 2.2171 0.0983 -1.3234
H 2.6443 1.9245 -2.3489
C -1.1455 1.6266 -0.6030
H -1.7044 3.2118 -1.9130
H 5.8257 -0.9580 -2.3346
C -1.5387 0.7701 0.4329
C 0.2307 1.5960 -1.1964
H -2.5036 -2.3407 4.0653

Vibrational wavenumbers, cm⁻¹: 16, 36, 46, 52, 72, 92, 111, 124, 138, 171, 214, 232, 240, 261, 270, 304, 334, 341, 405, 425, 429, 438, 491, 523, 534, 554, 592, 595, 613, 651, 684, 692, 722, 742, 763, 768, 773, 818, 822, 838, 844, 867, 886, 905, 923, 929, 986, 989, 999, 1014, 1016, 1068, 1086, 1091, 1100, 1136, 1151, 1166, 1176, 1180, 1187, 1213, 1258, 1277, 1300, 1316, 1329, 1330, 1341, 1368, 1401, 1406, 1438, 1465, 1487, 1494, 1503, 1510, 1527, 1537, 1579, 1637, 1641, 1650, 1658, 1739, 1752, 3015, 3053, 3060, 3134, 3140, 3190, 3191, 3208, 3209, 3217, 3221, 3230, 3260, 3526, 3776
Zero-point energy: 7.762 eV
Entropy at 298.15 K (vibrations below 60 cm^-1 counted as 60): 584.3 J/(mol K)
Rotational constants (GHz): 0.471, 0.191, 0.138

## CCOc1cccc(C(=O)O)c1Br, C9H9BrO3

22
CCOc1cccc(C(=O)O)c1Br C9H9BrO3
O 0.0619 -0.0338 -1.6400
H -1.4450 -1.3402 -2.1719
H -2.3507 -0.4724 2.1960
H -2.1973 -0.5160 -0.2535
H -0.2104 0.6458 -4.1436
H 2.7946 0.4299 4.4110
H -1.4257 -0.5765 -4.5447
C 1.0150 0.3160 0.4727
H -0.3512 0.0575 3.5600
C 0.9207 0.3476 1.8628
C -1.3227 -0.2757 0.3300
C -0.5960 -0.3367 -3.8820
C -0.1118 -0.0048 -0.3028
H -1.8548 0.3820 -2.2827
Br 2.6333 0.6098 -0.4364
O 2.8957 1.5750 2.4710
O 2.0524 0.0774 3.9041
C -1.0642 -0.3541 -2.4493
C -1.4076 -0.2518 1.7178
C 2.0665 0.7450 2.7287
C -0.2961 0.0459 2.4830
H 0.1936 -1.0698 -4.0300

Vibrational wavenumbers, cm⁻¹: 40, 44, 94, 113, 114, 158, 182, 250, 256, 268, 277, 346, 379, 432, 489, 534, 591, 624, 627, 667, 723, 765, 768, 814, 843, 873, 904, 982, 985, 1054, 1096, 1136, 1146, 1167, 1189, 1204, 1236, 1303, 1313, 1326, 1380, 1405, 1432, 1481, 1493, 1498, 1510, 1531, 1619, 1638, 1811, 3018, 3056, 3063, 3137, 3145, 3199, 3225, 3229, 3772
Zero-point energy: 4.523 eV
Entropy at 298.15 K (vibrations below 60 cm^-1 counted as 60): 473.4 J/(mol K)
Rotational constants (GHz): 0.898, 0.456, 0.309

## CCOc1cccc(C(=O)O/N=C(\CN)c2cnnnc2)c1, C14H15N5O3

37
CCOc1cccc(C(=O)O/N=C(\CN)c2cnnnc2)c1 C14H15N5O3
H -0.9562 3.0274 0.1997
N 3.1448 5.8079 2.1769
C 3.5082 3.6226 0.6746
C -0.7054 -1.0394 -0.2824
H 1.1616 5.3133 2.3525
C -3.0350 -1.4547 0.1016
C 1.0740 3.0044 0.8248
C 2.2212 3.8766 1.1319
N 4.3376 5.5071 1.7006
C 0.5239 -0.2093 -0.2116
H 0.3357 -4.8726 -1.1874
C -0.4006 -4.8546 -1.9946
H -1.0031 -6.9005 -1.7657
N -0.7731 3.4174 2.3158
H -3.9971 -1.1343 0.4744
H -1.3718 -6.2060 -3.3483
H -2.0345 0.3725 0.6443
H -0.8493 2.4396 2.5656
C -1.6682 -3.1403 -0.9518
C -2.9079 -2.7095 -0.4668
C -0.3279 3.5420 0.9274
C -1.9349 -0.6049 0.1992
H 0.2926 -6.6425 -2.9407
O -1.6462 -4.3823 -1.4899
H 0.4136 -2.5947 -1.2143
N 1.3872 1.7980 0.5229
H -0.3115 4.6001 0.6682
H -3.7525 -3.3785 -0.5467
H 3.7302 2.7613 0.0606
C -0.5626 -2.3048 -0.8596
O 0.2321 1.0297 0.3170
C 2.1009 5.0172 1.9067
C -0.6375 -6.2371 -2.5463
H -0.0417 -4.1760 -2.7722
O 1.6133 -0.5441 -0.5685
N 4.5324 4.4247 0.9581
H -1.6924 3.8243 2.4239

Vibrational wavenumbers, cm⁻¹: 11, 23, 31, 45, 59, 63, 73, 102, 107, 122, 137, 173, 213, 236, 246, 259, 261, 286, 289, 336, 350, 364, 388, 427, 438, 445, 502, 534, 554, 606, 648, 672, 683, 692, 705, 755, 781, 782, 814, 834, 838, 864, 903, 920, 921, 936, 947, 954, 973, 990, 994, 998, 1013, 1048, 1074, 1087, 1090, 1097, 1105, 1144, 1150, 1180, 1188, 1188, 1197, 1233, 1302, 1307, 1313, 1317, 1358, 1364, 1386, 1405, 1405, 1436, 1441, 1476, 1494, 1510, 1523, 1526, 1534, 1556, 1618, 1638, 1651, 1658, 1673, 1824, 3020, 3048, 3055, 3066, 3098, 3136, 3142, 3193, 3204, 3206, 3209, 3223, 3232, 3503, 3592
Zero-point energy: 7.794 eV
Entropy at 298.15 K (vibrations below 60 cm^-1 counted as 60): 629.3 J/(mol K)
Rotational constants (GHz): 0.762, 0.099, 0.088